# Interaction energies (calculated, gas phase, molecules kept rigid in the shapes that they have in contact, zero with the same shapes far apart, machine-learned potential, ±0.1 kcal/mol)

## N=C(N)CCO and chloroform (ClC(Cl)Cl), N···H

| distance (Å) | energy (kcal/mol) |
| --- | --- |
| 1.68 | -4.0 |
| 1.88 | -7.6 |
| 2.08 | -8.4 |
| 2.28 | -7.9 |
| 2.48 | -7.0 |
| 2.78 | -5.4 |
| 3.08 | -4.1 |
| 3.58 | -2.5 |
| 4.08 | -1.6 |
| 5.08 | -0.7 |
| 6.08 | -0.4 |
| 8.08 | -0.1 |

## methylammonium (C[NH3+]) and fluoromethane (CF), H···F

| distance (Å) | energy (kcal/mol) |
| --- | --- |
| 1.32 | -7.0 |
| 1.52 | -13.8 |
| 1.72 | -15.2 |
| 1.92 | -14.5 |
| 2.12 | -13.1 |
| 2.42 | -10.9 |
| 2.72 | -9.0 |
| 3.22 | -6.8 |
| 3.72 | -5.4 |
| 4.72 | -3.6 |
| 5.72 | -2.6 |
| 7.72 | -1.5 |

## FCC1C=C1 and N-methylacetamide (CNC(C)=O), H···O

| distance (Å) | energy (kcal/mol) |
| --- | --- |
| 1.76 | -1.9 |
| 1.96 | -3.9 |
| 2.16 | -4.4 |
| 2.36 | -4.1 |
| 2.56 | -3.6 |
| 2.86 | -2.8 |
| 3.16 | -2.2 |
| 3.66 | -1.4 |
| 4.16 | -0.9 |
| 5.16 | -0.5 |
| 6.16 | -0.3 |
| 8.16 | -0.1 |

## ethylene (C=C) and butane (CCCC), C···C

| distance (Å) | energy (kcal/mol) |
| --- | --- |
| 3.29 | -0.6 |
| 3.49 | -1.4 |
| 3.69 | -1.6 |
| 3.89 | -1.5 |
| 4.09 | -1.3 |
| 4.39 | -1.0 |
| 4.69 | -0.7 |
| 5.19 | -0.4 |
| 5.69 | -0.2 |
| 6.69 | -0.1 |
| 7.69 | 0.0 |
| 9.69 | 0.0 |